Relaxed molecules: calculated positions (Å); atoms in the order of the SMILES, hydrogens last

O=[N+]([O-])C/C(O)=C\C1CCC1

Bonds of each atom but hydrogen, with their lengths:
O1: N2 1.22
N2: O1 1.22, O3 1.23, C4 1.50
O3: N2 1.23
C4: N2 1.50, C5 1.50, H12 1.08, H13 1.09
C5: C4 1.50, O6 1.37, C7 1.33
O6: C5 1.37, H14 0.97
C7: C5 1.33, C8 1.48, H15 1.09
C8: C7 1.48, C9 1.55, C11 1.55, H16 1.09
C9: C8 1.55, C10 1.55, H17 1.08, H18 1.09
C10: C9 1.55, C11 1.54, H19 1.08, H20 1.09
C11: C8 1.55, C10 1.54, H21 1.09, H22 1.09

Double bonds: O1=N2, C5=C7

Angles: O1–N2–O3 125°, O1–N2–C4 119°, O3–N2–C4 116°, N2–C4–C5 111°, C4–C5–O6 115°, C4–C5–C7 125°, O6–C5–C7 120°, C5–C7–C8 128°, C7–C8–C9 119°, C7–C8–C11 118°, C9–C8–C11 87°, C8–C9–C10 88°, C9–C10–C11 88°, C8–C11–C10 89°

| atom | x (Å) | y (Å) | z (Å) |
| --- | --- | --- | --- |
| O1 | -0.28 | -2.93 | 2.21 |
| N2 | -0.63 | -3.03 | 1.05 |
| O3 | -0.50 | -4.04 | 0.36 |
| C4 | -1.27 | -1.85 | 0.39 |
| C5 | -0.48 | -1.43 | -0.82 |
| O6 | -0.47 | -2.33 | -1.85 |
| C7 | 0.12 | -0.25 | -0.96 |
| C8 | 0.18 | 0.86 | 0.02 |
| C9 | -0.27 | 2.28 | -0.42 |
| C10 | 0.89 | 2.86 | 0.42 |
| C11 | 1.57 | 1.48 | 0.33 |
| H12 | -1.33 | -1.08 | 1.14 |
| H13 | -2.26 | -2.19 | 0.09 |
| H14 | -0.54 | -3.22 | -1.47 |
| H15 | 0.62 | -0.08 | -1.91 |
| H16 | -0.30 | 0.61 | 0.97 |
| H17 | -0.10 | 2.42 | -1.48 |
| H18 | -1.29 | 2.58 | -0.18 |
| H19 | 0.57 | 3.09 | 1.43 |
| H20 | 1.42 | 3.72 | 0.01 |
| H21 | 2.11 | 1.11 | 1.20 |
| H22 | 2.22 | 1.42 | -0.54 |

O=C1C[C@@H](c2ccncc2)N1

Bonds of each atom but hydrogen, with their lengths:
O1: C2 1.20
C2: O1 1.20, C3 1.53, N11 1.38
C3: C2 1.53, C4 1.56, H12 1.08, H13 1.09
C4: C3 1.56, C5 1.50, N11 1.46, H14 1.09
C5: C4 1.50, C6 1.39, C10 1.39
C6: C5 1.39, C7 1.39, H15 1.08
C7: C6 1.39, N8 1.34, H16 1.09
N8: C7 1.34, C9 1.33
C9: N8 1.33, C10 1.39, H17 1.08
C10: C5 1.39, C9 1.39, H18 1.09
N11: C2 1.38, C4 1.46, H19 1.00

Double bond: O1=C2
Aromatic bonds: C5:C6, C5:C10, C6:C7, C7:N8, N8:C9, C9:C10

Angles: O1–C2–C3 136°, O1–C2–N11 133°, C3–C2–N11 91°, C2–C3–C4 86°, C3–C4–C5 116°, C3–C4–N11 87°, C5–C4–N11 116°, C4–C5–C6 121°, C4–C5–C10 122°, C6–C5–C10 117°, C5–C6–C7 119°, C6–C7–N8 124°, C7–N8–C9 117°, N8–C9–C10 124°, C5–C10–C9 119°, C2–N11–C4 96°

| atom | x (Å) | y (Å) | z (Å) |
| --- | --- | --- | --- |
| O1 | 3.47 | 1.58 | 0.94 |
| C2 | 2.55 | 1.06 | 0.38 |
| C3 | 2.12 | -0.37 | 0.05 |
| C4 | 0.94 | 0.28 | -0.73 |
| C5 | -0.44 | -0.09 | -0.28 |
| C6 | -1.21 | -0.98 | -1.02 |
| C7 | -2.46 | -1.35 | -0.55 |
| N8 | -2.99 | -0.89 | 0.59 |
| C9 | -2.25 | -0.03 | 1.29 |
| C10 | -0.99 | 0.40 | 0.90 |
| N11 | 1.44 | 1.57 | -0.26 |
| H12 | 2.83 | -0.92 | -0.55 |
| H13 | 1.82 | -0.95 | 0.92 |
| H14 | 1.03 | 0.15 | -1.81 |
| H15 | -0.84 | -1.39 | -1.95 |
| H16 | -3.08 | -2.05 | -1.11 |
| H17 | -2.69 | 0.34 | 2.20 |
| H18 | -0.44 | 1.11 | 1.51 |
| H19 | 1.21 | 2.51 | -0.52 |

C#CC[C@@H]1C(=O)N[C@H]1O

Bonds of each atom but hydrogen, with their lengths:
C1: C2 1.21, H10 1.06
C2: C1 1.21, C3 1.45
C3: C2 1.45, C4 1.52, H11 1.09, H12 1.09
C4: C3 1.52, C5 1.54, C8 1.55, H13 1.09
C5: C4 1.54, O6 1.20, N7 1.38
O6: C5 1.20
N7: C5 1.38, C8 1.46, H14 1.00
C8: C4 1.55, N7 1.46, O9 1.39, H15 1.09
O9: C8 1.39, H16 0.96

Double bond: C5=O6
Triple bond: C1#C2

Angles: C1–C2–C3 178°, C2–C3–C4 113°, C3–C4–C5 115°, C3–C4–C8 119°, C5–C4–C8 85°, C4–C5–O6 136°, C4–C5–N7 91°, O6–C5–N7 133°, C5–N7–C8 95°, C4–C8–N7 88°, C4–C8–O9 119°, N7–C8–O9 115°

| atom | x (Å) | y (Å) | z (Å) |
| --- | --- | --- | --- |
| C1 | 0.49 | -1.79 | -2.12 |
| C2 | -0.28 | -0.98 | -1.66 |
| C3 | -1.17 | 0.00 | -1.06 |
| C4 | -0.58 | 0.65 | 0.18 |
| C5 | 0.82 | 1.26 | 0.00 |
| O6 | 1.33 | 2.04 | -0.76 |
| N7 | 1.32 | 0.51 | 1.05 |
| C8 | 0.09 | -0.25 | 1.25 |
| O9 | -0.41 | -0.25 | 2.55 |
| H10 | 1.16 | -2.50 | -2.54 |
| H11 | -2.12 | -0.47 | -0.81 |
| H12 | -1.38 | 0.78 | -1.79 |
| H13 | -1.29 | 1.35 | 0.63 |
| H14 | 2.27 | 0.29 | 1.28 |
| H15 | 0.17 | -1.30 | 0.95 |
| H16 | -0.43 | 0.66 | 2.85 |